**Enthalpies of isomers of C9H11F (computed, isolated molecules, 298.15 K, machine-learned potential, ±0.2 kcal/mol)**

{"isomer": "C=CC[C@H]1C=C[C@H](F)C=C1", "relative_enthalpy_kcal_per_mol": 0.0}
{"isomer": "C=CC[C@H]1C=C[C@@H](F)C=C1", "relative_enthalpy_kcal_per_mol": 0.1}